# Enthalpies of isomers (computed, gas phase, 298.15 K)

## C11H8N6S (±0.03 eV)

isomer,relative enthalpy (eV)
C=Cc1nncc2ccc(Nc3nnns3)cc12,0.000
c1cc(SCc2cncnn2)c2cnnnc2c1,0.433

## C9H15NO2 (±0.01 eV)

isomer,relative enthalpy (eV)
CCCC(=O)/C=C\CNC(C)=O,0.000
CCCC(=O)/C=C/CNC(C)=O,0.013

## C10H12FN (±0.01 eV)

isomer,relative enthalpy (eV)
FC/N=C/CCc1ccccc1,0.000
FC/N=C\CCc1ccccc1,0.199

## C7H12F2N2O (±0.02 eV)

isomer,relative enthalpy (eV)
NC(=O)[C@H]1CNC[C@H]1CC(F)F,0.000
C=CC[C@H](N)C(=O)NCC(F)F,0.586
C=CCCNC(=O)[C@H](N)C(F)F,0.595
N[C@H](C(=O)NCC1CC1)C(F)F,0.896

## C9H11FN2 (±0.01 eV)

isomer,relative enthalpy (eV)
C/N=C(\F)Cc1ccc(N)cc1,0.000
C/N=C(/F)Cc1ccc(N)cc1,0.127

## C14H13ClO2 (±0.012 eV)

isomer,relative enthalpy (eV)
O=C(O)C/C=C/C=C/C=C/c1ccc(Cl)cc1,0.000
O=C(O)C/C=C/C=C\C=C\c1ccc(Cl)cc1,0.066
O=C(O)C/C=C/C=C/C=C\c1ccc(Cl)cc1,0.103
O=C(O)C/C=C/C=C\C=C/c1ccc(Cl)cc1,0.173